Electron affinities of radicals, calculated (gas phase, 298.15 K, from a machine-learned potential, ±0.02 eV)

radical: anion | electron affinity (eV)
- [O]C(CCl)CC1CC1: [O-]C(CCl)CC1CC1 | 2.488
- [O]C(CF)CC(F)(F)F: [O-]C(CF)CC(F)(F)F | 2.743
- [O]C(CF)CC1CC1: [O-]C(CF)CC1CC1 | 2.342
- [O]C(CF)CF: [O-]C(CF)CF | 2.571